Calculated bonds broken and formed (isolated molecules, 298.15 K, bond dissociation enthalpies in kJ/mol, machine-learned potential, ±3 kJ/mol)

Brc1cccc(Cc2ccccc2)c1 + N (ammonia) → NCc1ccccc1 (aminomethylbenzene) + Brc1ccccc1 (bromobenzene); broken C-C in Brc1cccc(Cc2ccccc2)c1 380.2, N-H in N (ammonia) 448.6; formed C-N in NCc1ccccc1 (aminomethylbenzene) 305.6, C-H in Brc1ccccc1 (bromobenzene) 471.9; ΔH 828.8 - 777.5 = 51.3 kJ/mol